Electron affinities of radicals, computed (gas phase, 298.15 K, ±1.8 kJ/mol):

| radical | anion | electron affinity (kJ/mol) |
| --- | --- | --- |
| [NH]c1cnc(O)[nH]1 | [NH-]c1cnc(O)[nH]1 | 88.5 |
| Nc1cnc([O])[nH]1 | Nc1cnc([O-])[nH]1 | 158.9 |
| NC1=CN=C(O)[N]1 | Nc1cnc(O)[n-]1 | 169.1 |